Computed positions (Å) and forces (kcal/mol/Å, ±0.2), a distorted molecule. Atoms in the order of the SMILES, hydrogens last

O=CC(=O)/C=C/[C@H](O)C1CCC1

Energy above the relaxed shape: 41.6 kcal/mol

atom	x (Å)	y (Å)	z (Å)	Fx (kcal/mol/Å)	Fy (kcal/mol/Å)	Fz (kcal/mol/Å)
O1	-2.183	1.402	3.770	11.9	-14.6	5.7
C2	-1.480	0.464	4.116	-20.0	30.9	-26.3
C3	-0.396	-0.074	3.222	49.7	-81.0	79.9
O4	0.314	-1.025	3.732	-51.0	64.9	-37.0
C5	-0.168	0.514	1.957	-88.2	77.6	5.1
C6	0.771	0.107	1.194	90.7	-47.8	-96.4
C7	1.041	0.615	-0.332	59.1	-27.7	105.6
O8	0.312	1.748	-0.579	15.3	70.8	24.7
C9	0.711	-0.510	-1.234	-6.5	19.6	-54.6
C10	0.838	-0.088	-2.797	44.7	-116.5	10.0
C11	-0.420	-0.992	-3.019	2.7	14.5	26.8
C12	-0.803	-0.788	-1.481	93.5	-147.3	-30.2
H13	-1.621	0.000	5.072	3.6	-12.9	15.8
H14	-0.886	1.363	1.641	29.1	-34.9	12.9
H15	1.428	-0.760	1.517	-18.4	26.7	-7.4
H16	2.200	0.772	-0.306	-41.0	0.9	-10.2
H17	0.676	2.515	0.028	-26.0	-56.5	-43.6
H18	1.271	-1.464	-1.057	-9.6	24.9	2.2
H19	1.813	-0.474	-3.343	-42.9	25.0	24.9
H20	0.636	0.904	-2.976	-7.0	50.9	-5.7
H21	-1.112	-0.581	-3.704	-19.6	6.5	-17.8
H22	-0.219	-2.029	-3.307	3.8	6.2	7.4
H23	-1.096	-1.755	-0.962	-4.6	31.6	-12.7
H24	-1.413	-0.039	-1.329	-69.2	88.1	20.6